Distorted molecules, calculated positions (nm), displacements from the relaxed shape (nm), forces (kJ/mol/nm, ±9) and work on the way back, half of force times distance (kJ/mol). Atoms in the order of the SMILES, hydrogens last

# N#CCCC(=O)/C=C(/O)Br

atom x y z dx dy dz Fx Fy Fz work
N1 -0.0755 -0.2512 0.3704 0.0000 0.0000 0.0000 -18 -19 27 0.0
C2 -0.0163 -0.2043 0.2829 0.0000 0.0000 0.0000 2 34 -44 0.0
C3 0.0560 -0.1431 0.1715 0.0000 0.0000 0.0000 86 52 -48 0.0
C4 -0.0362 -0.0555 0.0878 0.0000 0.0000 0.0000 -229 196 -237 0.0
C5 0.0389 0.0104 -0.0263 0.0000 0.0000 0.0000 2433 -1208 943 0.0
O6 0.1586 -0.0061 -0.0402 0.0000 0.0000 0.0000 1010 -693 617 0.0
C7 -0.0237 0.0919 -0.1182 0.0212 -0.0011 -0.0043 -9192 -298 2958 103.6
C8 -0.0039 0.1642 -0.2199 0.0000 0.0000 0.0000 2274 2182 -3522 0.0
O9 -0.0915 0.2365 -0.2913 0.0000 0.0000 0.0000 -271 -356 532 0.0
Br10 0.1727 0.1741 -0.2819 0.0000 0.0000 0.0000 590 298 -561 0.0
H11 0.1387 -0.0842 0.2108 0.0000 0.0000 0.0000 -19 -18 -11 0.0
H12 0.0998 -0.2216 0.1102 0.0000 0.0000 0.0000 2 2 -3 0.0
H13 -0.0815 0.0227 0.1490 0.0000 0.0000 0.0000 -27 11 5 0.0
H14 -0.1189 -0.1138 0.0467 0.0000 0.0000 0.0000 -6 10 6 0.0
H15 -0.1508 0.0988 -0.0922 0.0000 0.0000 0.0000 3275 -142 -710 0.0
H16 -0.0453 0.2801 -0.3635 0.0000 0.0000 0.0000 91 -52 46 0.0

Sum of the work: 103.6 kJ/mol. Energy above the relaxed shape: 117.6 kJ/mol

# Clc1ccc([C@H]2C[C@H]2c2ccccc2)cc1

atom x y z dx dy dz Fx Fy Fz work
Cl1 0.1181 -0.1338 0.4748 0.0019 0.0039 -0.0001 -556 -258 -438 1.0
C2 0.0236 -0.1314 0.3265 -0.0109 -0.0045 0.0040 2680 5659 2853 21.6
C3 0.0097 -0.0103 0.2622 -0.0003 -0.0079 -0.0043 1711 5043 4676 30.2
C4 -0.0528 0.0137 0.1500 0.0028 0.0078 0.0057 -1758 -8576 -1169 39.2
C5 -0.1024 -0.1119 0.0838 -0.0052 -0.0028 0.0071 1264 2833 -1628 13.0
C6 -0.1577 -0.1187 -0.0559 0.0083 -0.0126 -0.0012 -1139 3821 327 29.0
C7 -0.2359 0.0160 -0.0978 0.0048 0.0009 0.0063 -2776 -2628 -2636 16.1
C8 -0.1115 -0.0249 -0.1761 0.0016 -0.0005 -0.0043 -1571 -498 1903 5.2
C9 0.0008 0.0641 -0.1404 -0.0096 0.0063 0.0184 4668 -2954 -2517 54.9
C10 0.0128 0.1968 -0.1702 0.0071 -0.0001 -0.0040 -5778 -264 413 21.3
C11 0.1159 0.2768 -0.1623 -0.0061 0.0043 -0.0066 7687 1156 490 22.6
C12 0.2483 0.2097 -0.1473 0.0037 0.0001 -0.0097 -1837 869 1727 11.7
C13 0.2444 0.0663 -0.1265 -0.0060 -0.0045 0.0038 4675 4384 -920 25.6
C14 0.1315 0.0002 -0.1369 -0.0026 0.0046 0.0039 -2903 -4633 1005 4.9
C15 -0.0682 -0.2284 0.1413 0.0027 0.0045 0.0056 -3570 -2358 -4775 23.5
C16 -0.0087 -0.2319 0.2586 -0.0030 0.0110 0.0006 -321 -5440 234 29.4
H17 0.0425 0.0866 0.3207 0.0005 -0.0004 0.0028 -301 -1981 -1033 1.1
H18 -0.0650 0.0956 0.1034 0.0081 -0.0080 0.0016 -634 5765 -2585 27.7
H19 -0.2213 -0.2014 -0.0770 -0.0129 0.0001 0.0056 162 -697 -317 2.0
H20 -0.2422 0.1033 -0.0299 -0.0041 0.0006 0.0111 282 -696 -660 4.4
H21 -0.3410 -0.0129 -0.1621 -0.0070 -0.0118 -0.0062 2765 1126 2118 22.9
H22 -0.1215 -0.0769 -0.2769 0.0024 -0.0034 -0.0092 274 1158 1326 7.7
H23 -0.0859 0.2371 -0.1845 0.0038 -0.0089 -0.0042 -345 768 -272 3.5
H24 0.1286 0.3868 -0.1640 0.0118 0.0065 -0.0026 -1070 -818 -321 8.6
H25 0.3414 0.2736 -0.1197 0.0064 0.0055 0.0092 -1594 -1305 -887 12.8
H26 0.3484 0.0277 -0.1202 0.0031 0.0066 -0.0045 -1140 -534 139 3.8
H27 0.1466 -0.1190 -0.1306 0.0083 -0.0067 0.0027 -951 2612 -87 12.8
H28 -0.1122 -0.3207 0.0788 -0.0098 0.0027 -0.0064 1511 1561 1880 11.3
H29 0.0124 -0.3212 0.2998 -0.0012 0.0180 -0.0031 567 -3115 1153 30.2

Sum of the work: 498.3 kJ/mol. Energy above the relaxed shape: 507.7 kJ/mol

# OB(O)c1cccc(-c2ccncc2)c1

atom x y z dx dy dz Fx Fy Fz work
O1 -0.2173 0.0972 -0.2906 -0.0024 -0.0006 0.0005 1510 -39 629 1.6
B2 -0.0809 0.1240 -0.3052 0.0010 -0.0012 0.0012 -977 185 -853 1.1
O3 -0.0257 0.1816 -0.4185 0.0022 -0.0014 -0.0007 -1242 47 -429 1.2
C4 0.0148 0.0881 -0.1895 0.0004 -0.0006 -0.0002 -1207 4 298 0.3
C5 0.1494 0.1178 -0.1986 -0.0021 0.0028 -0.0003 1174 -909 1552 2.7
C6 0.2367 0.0836 -0.0954 -0.0002 0.0018 -0.0017 -657 -258 1232 1.2
C7 0.1854 0.0238 0.0264 -0.0011 0.0021 0.0055 2103 1585 -3456 9.0
C8 0.0544 -0.0014 0.0331 0.0044 0.0044 0.0005 -3008 -931 834 8.5
C9 -0.0010 -0.0683 0.1550 0.0028 0.0018 0.0007 -1397 -286 438 2.1
C10 0.0688 -0.1736 0.2244 0.0006 -0.0062 0.0008 -573 2651 -1833 9.1
C11 0.0161 -0.2250 0.3347 0.0034 0.0003 -0.0022 -2182 -1314 2789 7.0
N12 -0.1103 -0.1940 0.3863 -0.0027 -0.0001 0.0006 1564 -235 -560 2.3
C13 -0.1781 -0.1021 0.3204 -0.0021 -0.0016 0.0014 1200 516 -1513 2.7
C14 -0.1313 -0.0347 0.2029 -0.0019 0.0020 -0.0020 2201 -1801 875 4.8
C15 -0.0356 0.0311 -0.0728 -0.0012 0.0026 0.0002 2753 243 265 1.3
H16 -0.2729 0.1221 -0.3625 -0.0023 0.0004 0.0027 -387 225 -657 0.4
H17 -0.0912 0.2041 -0.4890 -0.0011 -0.0001 -0.0016 913 -336 1003 1.3
H18 0.1917 0.1591 -0.2847 0.0011 -0.0027 0.0028 274 636 -1216 2.4
H19 0.3429 0.1056 -0.1028 0.0004 0.0022 -0.0017 -200 -55 -26 0.1
H20 0.2553 0.0010 0.1006 0.0022 0.0032 -0.0021 629 -367 1156 1.1
H21 0.1650 -0.2015 0.1930 -0.0003 -0.0019 0.0043 1016 -387 -435 0.7
H22 0.0705 -0.3014 0.3924 0.0031 -0.0001 0.0013 -354 411 -303 0.8
H23 -0.2725 -0.0741 0.3580 0.0007 0.0010 -0.0014 -975 92 490 0.6
H24 -0.1880 0.0398 0.1545 0.0016 0.0003 -0.0029 -581 674 -296 -0.1
H25 -0.1361 0.0081 -0.0617 0.0040 0.0022 0.0045 -1600 -350 16 3.5

Sum of the work: 65.8 kJ/mol. Energy above the relaxed shape: 65.8 kJ/mol

# O=C(/C=C(/O)B(O)O)CCl

atom x y z dx dy dz Fx Fy Fz work
O1 0.1186 -0.0434 -0.1375 -0.0008 -0.0002 -0.0003 -75 433 208 0.0
C2 0.0315 0.0438 -0.1281 0.0020 0.0039 0.0008 82 -1279 -782 2.7
C3 -0.0612 0.0589 -0.0182 -0.0016 -0.0018 -0.0019 861 119 -94 0.7
C4 -0.0559 -0.0065 0.0993 0.0025 0.0005 -0.0018 -471 -734 995 1.7
O5 -0.1519 0.0282 0.1900 0.0011 -0.0007 -0.0006 212 -174 -26 -0.2
B6 0.0381 -0.1257 0.1529 0.0003 -0.0023 0.0008 705 264 -143 0.3
O7 0.1414 -0.1805 0.0832 0.0035 -0.0011 -0.0009 -1073 -353 2029 2.6
O8 0.0077 -0.1594 0.2841 0.0017 0.0033 0.0049 743 -715 -800 2.5
C9 0.0086 0.1256 -0.2537 0.0034 -0.0023 -0.0035 -2986 1437 2844 11.7
Cl10 0.0115 0.3012 -0.2074 -0.0031 0.0007 0.0001 224 -305 -301 0.5
H11 -0.1325 0.1364 -0.0276 0.0015 -0.0021 0.0004 -683 603 -91 1.2
H12 -0.1426 -0.0284 0.2687 -0.0016 -0.0029 -0.0008 86 243 -393 0.3
H13 0.1450 -0.1432 -0.0042 -0.0009 -0.0040 0.0009 116 564 -1236 1.7
H14 0.0636 -0.2344 0.3121 0.0008 -0.0015 0.0006 -442 598 -60 0.6
H15 0.0786 0.1049 -0.3231 -0.0025 -0.0021 0.0014 2219 -478 -2155 3.8
H16 -0.0945 0.1121 -0.2898 -0.0004 0.0022 0.0007 482 -221 5 0.3

Sum of the work: 30.4 kJ/mol. Energy above the relaxed shape: 29.7 kJ/mol

# c1cc([C@H]2N[C@H]2C2CCC2)ccn1

atom x y z dx dy dz Fx Fy Fz work
C1 0.0499 -0.2974 0.1645 0.0015 0.0031 0.0032 665 -4675 -2809 11.2
C2 0.0333 -0.1681 0.1794 0.0046 -0.0025 -0.0094 3565 1691 4875 16.8
C3 -0.0731 -0.1065 0.1319 0.0022 -0.0085 0.0057 -2886 5512 -1539 31.0
C4 -0.1071 0.0485 0.1606 -0.0039 0.0023 0.0116 2663 -859 -2611 21.3
N5 0.0023 0.1369 0.2031 0.0020 -0.0010 0.0046 -607 -483 -501 1.5
C6 -0.0522 0.1576 0.0598 -0.0066 0.0079 0.0008 5290 -7264 1529 45.5
C7 0.0486 0.1127 -0.0580 0.0037 0.0004 -0.0042 -1245 406 2435 7.3
C8 0.1558 0.2261 -0.1094 0.0136 0.0072 0.0002 -8425 -2126 -3210 65.3
C9 0.1096 0.1624 -0.2629 -0.0057 0.0002 -0.0122 1809 109 2811 22.3
C10 -0.0292 0.0983 -0.1884 -0.0137 -0.0028 0.0074 8503 -487 -90 57.9
C11 -0.1482 -0.1659 0.0348 0.0079 0.0059 -0.0048 -731 -4903 -808 15.4
C12 -0.1284 -0.3124 0.0079 -0.0001 -0.0064 -0.0109 7323 6358 6866 58.1
N13 -0.0198 -0.3743 0.0749 0.0077 -0.0030 -0.0026 -2493 879 -719 10.0
H14 0.1349 -0.3512 0.2084 0.0058 0.0032 -0.0009 -453 275 19 0.9
H15 0.1075 -0.1301 0.2615 0.0140 -0.0147 0.0021 -1621 158 -1592 14.2
H16 -0.2045 0.0718 0.1888 -0.0035 0.0055 -0.0021 -1343 39 1003 -1.4
H17 0.0829 0.0719 0.1978 -0.0071 -0.0183 -0.0005 -225 957 -135 7.9
H18 -0.1059 0.2379 0.0541 -0.0005 -0.0005 0.0125 -2795 4495 -594 4.1
H19 0.0979 0.0143 -0.0214 -0.0017 -0.0065 0.0082 -706 1567 -880 8.1
H20 0.2460 0.2141 -0.0738 0.0017 -0.0052 -0.0015 4509 -18 1456 -2.8
H21 0.0963 0.3163 -0.0969 -0.0033 -0.0024 0.0016 899 474 245 1.9
H22 0.1942 0.0911 -0.2697 0.0071 0.0067 0.0064 -967 -300 -490 6.0
H23 0.1201 0.2316 -0.3479 0.0121 -0.0009 -0.0145 -771 -242 317 6.9
H24 -0.0462 0.0094 -0.2332 -0.0005 0.0068 -0.0026 -692 -3074 -673 9.4
H25 -0.0940 0.1615 -0.2176 0.0049 -0.0089 -0.0105 -4922 4506 -820 27.8
H26 -0.2355 -0.1273 -0.0123 0.0034 -0.0025 -0.0006 -310 829 -84 1.5
H27 -0.1902 -0.3620 -0.0436 -0.0007 0.0023 0.0052 -4034 -3824 -4001 13.4

Sum of the work: 461.6 kJ/mol. Energy above the relaxed shape: 475.8 kJ/mol